**Computed reaction thermochemistry (gas phase, 298.15 K, ±0.017 to 0.06 eV)**

reaction: type; heat of reaction (eV); Gibbs energy of reaction (eV); log10 K
C#Cc1cccnc1Cl + ClCl (chlorine) ⇌ C#Cc1cc(Cl)cnc1Cl + Cl (hydrogen chloride): chlorination of the aromatic ring; -1.187; -1.168; 19.7
C#Cc1cccnc1Cl + [H][H] (hydrogen) ⇌ C=Cc1cccnc1Cl: hydrogenation of the C#C bond to C=C; -1.815; -1.430; 24.2
CC(=O)Nc1ccc(Cl)[nH]1 + ClCl (chlorine) ⇌ CC(=O)Nc1cc(Cl)c(Cl)[nH]1 + Cl (hydrogen chloride): chlorination of the aromatic ring; -1.145; -1.126; 19.0
CC(=O)Nc1ccc(Cl)[nH]1 + O[N+](=O)[O-] (nitric acid) ⇌ CC(=O)Nc1cc([N+](=O)[O-])c(Cl)[nH]1 + O (water): nitration of the aromatic ring with nitric acid; -1.211; -1.148; 19.4
C#CCCc1cccc(CN)c1 + O[N+](=O)[O-] (nitric acid) ⇌ C#CCCc1cc(CN)ccc1[N+](=O)[O-] + O (water): nitration of the aromatic ring with nitric acid; -1.273; -1.192; 20.1
C#CCCc1cccc(CN)c1 + O[N+](=O)[O-] (nitric acid) ⇌ C#CCCc1ccc([N+](=O)[O-])c(CN)c1 + O (water): nitration of the aromatic ring with nitric acid; -1.284; -1.186; 20.1
COC(=O)NC(c1cc(C(F)F)ncn1)S(C)(=O)=O + O[N+](=O)[O-] (nitric acid) ⇌ COC(=O)NC(c1ncnc(C(F)F)c1[N+](=O)[O-])S(C)(=O)=O + O (water): nitration of the aromatic ring with nitric acid; -0.763; -0.671; 11.3
COC(=O)NC(c1cc(C(F)F)ncn1)S(C)(=O)=O + ClCl (chlorine) ⇌ COC(=O)NC(c1ncnc(C(F)F)c1Cl)S(C)(=O)=O + Cl (hydrogen chloride): chlorination of the aromatic ring; -0.997; -0.967; 16.3
CC([SiH3])=NO + C (methane) ⇌ CC (ethane) + ON=C[SiH3]: exchange of groups with methane; 0.302; 0.273; -4.6
CC([SiH3])=NO + [H][H] (hydrogen) ⇌ CC([SiH3])NO: hydrogenation of the C=N bond; -0.474; -0.101; 1.7
CCCc1cnc2ccc(B(O)O)c(C(O)NC(C)=O)c2c1C + O[N+](=O)[O-] (nitric acid) ⇌ CCCc1cnc2c([N+](=O)[O-])cc(B(O)O)c(C(O)NC(C)=O)c2c1C + O (water): nitration of the aromatic ring with nitric acid; -1.213; -1.155; 19.5
CCCc1cnc2ccc(B(O)O)c(C(O)NC(C)=O)c2c1C + ClCl (chlorine) ⇌ CCCc1c(Cl)nc2ccc(B(O)O)c(C(O)NC(C)=O)c2c1C + Cl (hydrogen chloride): chlorination of the aromatic ring; -1.483; -1.457; 24.6
CC(=O)NC1CCCCCCC1C=NOC(C)C + ClCl (chlorine) ⇌ CC(=O)NC1C(Cl)CCCCCC1C=NOC(C)C + Cl (hydrogen chloride): chlorination of a saturated carbon; -1.306; -1.266; 21.4
CC(=O)NC1CCCCCCC1C=NOC(C)C + O (water) ⇌ CC(=O)O (acetic acid) + CC(C)ON=CC1CCCCCCC1N: hydrolysis of the C(=O)-N bond; 0.384; 0.293; -5.0
COc1cn[nH]c1Br + O[N+](=O)[O-] (nitric acid) ⇌ COc1c([N+](=O)[O-])n[nH]c1Br + O (water): nitration of the aromatic ring with nitric acid; -1.021; -0.959; 16.2
COc1cn[nH]c1Br + Cl (hydrogen chloride) ⇌ COc1cn[nH]c1Cl + Br (hydrogen bromide): exchange of bromine for chlorine; 0.068; 0.068; -1.2
CC(=O)c1cc(C(=O)O)nc(C(F)(F)F)n1 ⇌ CC(=O)c1ccnc(C(F)(F)F)n1 + O=C=O (carbon dioxide): loss of carbon dioxide; -0.306; -0.780; 13.2
CC(=O)c1cc(C(=O)O)nc(C(F)(F)F)n1 + CN (methylamine) ⇌ CNC(=O)c1cc(C(C)=O)nc(C(F)(F)F)n1 + O (water): condensation of the acid with methylamine; -0.526; -0.506; 8.6
NC(=O)c1cc2ccc(-c3ccccc3)cc2o1 + O (water) ⇌ N (ammonia) + O=C(O)c1cc2ccc(-c3ccccc3)cc2o1: hydrolysis of the C(=O)-N bond; 0.172; 0.192; -3.3
NC(=O)c1cc2ccc(-c3ccccc3)cc2o1 + ClCl (chlorine) ⇌ NC(=O)c1oc2cc(-c3ccccc3)ccc2c1Cl + Cl (hydrogen chloride): chlorination of the aromatic ring; -1.069; -1.051; 17.8
CC(O)C(=O)OCN(C)C ⇌ CC(=O)C(=O)OCN(C)C + [H][H] (hydrogen): loss of hydrogen from the alcohol; 0.932; 0.519; -8.8
CC(O)C(=O)OCN(C)C + ClCl (chlorine) ⇌ CC(O)C(=O)OCN(C)CCl + Cl (hydrogen chloride): chlorination of a saturated carbon; -1.359; -1.343; 22.7
Cc1cncc(C2CC2)c1 + ClCl (chlorine) ⇌ Cc1cncc(C2CC2)c1Cl + Cl (hydrogen chloride): chlorination of the aromatic ring; -1.298; -1.247; 21.1
Cc1cncc(C2CC2)c1 + O[N+](=O)[O-] (nitric acid) ⇌ Cc1cncc(C2CC2)c1[N+](=O)[O-] + O (water): nitration of the aromatic ring with nitric acid; -1.149; -1.074; 18.2